Computed tautomeric equilibria (gas phase, 298.15 K, machine-learned potential, ±1.7 kJ/mol):

tautomer A: tautomer B, ΔH (A to B) (kJ/mol), ΔG (A to B) (kJ/mol)
- NCC1CC(S)C(=O)O1: NCC1CC(S)=C(O)O1, 84.8, 84.4
- NCC1CC(S)C(=O)O1: NCC1CC(=S)C(O)O1, 96.2, 100.4
- NCC1CC(S)C(=O)O1: NCC1C=C(S)C(O)O1, 89.4, 90.1